# Conformers, computed (gas phase, atoms numbered as in the SMILES, hydrogens last, machine-learned potential, ±0.4 kJ/mol)

## CP(C)[C@@H]1C[C@@H](F)CS[C@@H](O/C(=N/O)n2cccn2)C1

conformer	shape	energy above the lowest (kJ/mol)
1	C1-P2-C4-C5 -176°; S9-C10-O11-C12 -154°; C10-O11-C12-N13 3°; C12-N13-O14-H34 0°; O11-C12-N15-C16 0°; hydrogen bond O14-H···N19 1.77 Å	0.00
2	C1-P2-C4-C5 -59°; S9-C10-O11-C12 -154°; C10-O11-C12-N13 0°; C12-N13-O14-H34 3°; O11-C12-N15-C16 -3°; hydrogen bond O14-H···N19 1.78 Å	8.56
3	C1-P2-C4-C5 177°; S9-C10-O11-C12 -151°; C10-O11-C12-N13 -10°; C12-N13-O14-H34 6°; O11-C12-N15-C16 -7°; hydrogen bond O14-H···N19 1.78 Å	9.94
4	C1-P2-C4-C5 -59°; S9-C10-O11-C12 59°; C10-O11-C12-N13 20°; C12-N13-O14-H34 -7°; O11-C12-N15-C16 9°; hydrogen bond O14-H···N19 1.77 Å	11.43

## CP(C)[C@@H]1C[C@@H](F)CS[C@@H](O/C(=N\O)n2cccn2)C1

conformer	shape	energy above the lowest (kJ/mol)
1	C1-P2-C4-C5 -168°; S9-C10-O11-C12 -35°; C10-O11-C12-N13 -48°; C12-N13-O14-H34 172°; O11-C12-N15-C16 159°	0.00
2	C1-P2-C4-C5 -64°; S9-C10-O11-C12 169°; C10-O11-C12-N13 53°; C12-N13-O14-H34 176°; O11-C12-N15-C16 -148°	2.47
3	C1-P2-C4-C5 81°; S9-C10-O11-C12 -99°; C10-O11-C12-N13 126°; C12-N13-O14-H34 -1°; O11-C12-N15-C16 160°	5.90
4	C1-P2-C4-C5 -169°; S9-C10-O11-C12 -142°; C10-O11-C12-N13 57°; C12-N13-O14-H34 180°; O11-C12-N15-C16 -147°	5.96

## CP(C)[C@@H]1C[C@@H](F)CS[C@H](O/C(=N/O)n2cccn2)C1

conformer	shape	energy above the lowest (kJ/mol)
1	C1-P2-C4-C5 -170°; S9-C10-O11-C12 151°; C10-O11-C12-N13 4°; C12-N13-O14-H34 -2°; O11-C12-N15-C16 3°; hydrogen bond O14-H···N19 1.78 Å	0.00
2	C1-P2-C4-C5 -175°; S9-C10-O11-C12 153°; C10-O11-C12-N13 -3°; C12-N13-O14-H34 -1°; O11-C12-N15-C16 0°; hydrogen bond O14-H···N19 1.78 Å	3.73
3	C1-P2-C4-C5 78°; S9-C10-O11-C12 83°; C10-O11-C12-N13 15°; C12-N13-O14-H34 -4°; O11-C12-N15-C16 6°; hydrogen bond O14-H···N19 1.78 Å	5.37
4	C1-P2-C4-C5 -58°; S9-C10-O11-C12 148°; C10-O11-C12-N13 2°; C12-N13-O14-H34 -2°; O11-C12-N15-C16 2°; hydrogen bond O14-H···N19 1.78 Å	5.71
5	C1-P2-C4-C5 50°; S9-C10-O11-C12 151°; C10-O11-C12-N13 6°; C12-N13-O14-H34 -5°; O11-C12-N15-C16 6°; hydrogen bond O14-H···N19 1.78 Å	6.79

## CP(C)[C@@H]1C[C@@H](F)CS[C@H](O/C(=N\O)n2cccn2)C1

conformer	shape	energy above the lowest (kJ/mol)
1	C1-P2-C4-C5 -60°; S9-C10-O11-C12 55°; C10-O11-C12-N13 -130°; C12-N13-O14-H34 -177°; O11-C12-N15-C16 -155°	0.00
2	C1-P2-C4-C5 -168°; S9-C10-O11-C12 49°; C10-O11-C12-N13 50°; C12-N13-O14-H34 180°; O11-C12-N15-C16 19°	4.38
3	C1-P2-C4-C5 -157°; S9-C10-O11-C12 62°; C10-O11-C12-N13 -138°; C12-N13-O14-H34 -1°; O11-C12-N15-C16 -145°	5.52
4	C1-P2-C4-C5 -159°; S9-C10-O11-C12 55°; C10-O11-C12-N13 56°; C12-N13-O14-H34 179°; O11-C12-N15-C16 -154°	9.56

## CP(C)[C@@H]1C[C@@H](F)SCS1

conformer	shape	energy above the lowest (kJ/mol)
1	C1-P2-C4-C5 180°; P2 on C4 equatorial; F7 on C6 axial	0.00
2	C1-P2-C4-C5 -67°; P2 on C4 equatorial; F7 on C6 axial	2.62
3	C1-P2-C4-C5 -179°	15.21
4	C1-P2-C4-C5 -175°	28.41
5	C1-P2-C4-C5 -61°	29.33

## CP(C)[C@@H]1C[C@H](F)SCS1

conformer	shape	energy above the lowest (kJ/mol)
1	C1-P2-C4-C5 75°; P2 on C4 equatorial; F7 on C6 equatorial	0.00
2	C1-P2-C4-C5 -80°	2.64
3	C1-P2-C4-C5 -67°; P2 on C4 equatorial; F7 on C6 equatorial	3.22
4	C1-P2-C4-C5 39°	4.33
5	C1-P2-C4-C5 81°	10.84